Calculated molecules in contact (isolated molecules, best geometry found, against the relaxed molecules far apart, from a machine-learned potential, ±0.004 eV)

{"pair": "fluoromethane (CF) with dimethyl disulfide (CSSC)", "energy_gained_on_contact_ev": 0.136, "closest_contact": "F···H 2.47 Å"}